**Computed tautomeric equilibria (isolated molecules, 298.15 K, from a machine-learned potential, ±0.4 kcal/mol)**

| tautomer A | tautomer B | ΔH (A to B) (kcal/mol) | ΔG (A to B) (kcal/mol) | B at equilibrium (%) |
| --- | --- | --- | --- | --- |
| COC(=O)C1C2C=CC21 | COC(O)=C1C2C=CC12 | 38.3 | 37.8 | <1 |